Proton affinities (computed, isolated molecules, 298.15 K, machine-learned potential, ±0.5 kcal/mol)

N#Cc1nc([N+](=O)[O-])co1

ion formed: atom, proton affinity (kcal/mol)
N#Cc1[nH+]c([N+](=O)[O-])co1: N, 180.8
[NH+]#Cc1nc([N+](=O)[O-])co1: N, 170.2

CSc1ccc(NC(C)=O)[nH]1

CSc1ccc(NC(C)=[OH+])[nH]1: O, 210.6
C[SH+]c1ccc(NC(C)=O)[nH]1: S, 206.4

CC(O)CCBr

CC([OH2+])CCBr: O, 196.0

CCC1(F)CCCCC(B(O)O)NC1

CCC1(F)CCCCC(B(O)O)[NH2+]C1: N, 233.2
CCC1(F)CCCCC(B(O)[OH2+])NC1: O, 178.1